Calculated proton affinities (gas phase, 298.15 K, machine-learned potential, ±2 kJ/mol):

**CC(C)(C)CNS(=O)(=O)c1cccc(C#N)c1**

| ion formed | atom | proton affinity (kJ/mol) |
| --- | --- | --- |
| CC(C)(C)CNS(=O)(=[OH+])c1cccc(C#N)c1 | O | 811 |
| CC(C)(C)CNS(=O)(=O)c1cccc(C#[NH+])c1 | N | 801 |

**COCC(=O)OCc1ccccc1**

| ion formed | atom | proton affinity (kJ/mol) |
| --- | --- | --- |
| COCC(=[OH+])OCc1ccccc1 | O | 872 |
| C[OH+]CC(=O)OCc1ccccc1 | O | 843 |
| COCC(=O)[OH+]Cc1ccccc1 | O | 805 |

**CN(C)[SiH2]OCc1ccc(Cl)cc1**

| ion formed | atom | proton affinity (kJ/mol) |
| --- | --- | --- |
| C[NH+](C)[SiH2]OCc1ccc(Cl)cc1 | N | 949 |
| CN(C)[SiH2][OH+]Cc1ccc(Cl)cc1 | O | 840 |

**CC(C)(C)COC(=O)CO**

| ion formed | atom | proton affinity (kJ/mol) |
| --- | --- | --- |
| CC(C)(C)COC(=[OH+])CO | O | 849 |
| CC(C)(C)C[OH+]C(=O)CO | O | 776 |

**COc1cc(C=O)n[nH]1**

| ion formed | atom | proton affinity (kJ/mol) |
| --- | --- | --- |
| COc1cc(C=O)[nH+][nH]1 | N | 890 |
| COc1cc(C=[OH+])n[nH]1 | O | 854 |
| C[OH+]c1cc(C=O)n[nH]1 | O | 699 |

**CC(=O)C1COC(C(F)(F)F)C1**

| ion formed | atom | proton affinity (kJ/mol) |
| --- | --- | --- |
| CC(=[OH+])C1COC(C(F)(F)F)C1 | O | 835 |

**COc1cc(Cl)nc(C(C)(C)C)c1**

| ion formed | atom | proton affinity (kJ/mol) |
| --- | --- | --- |
| COc1cc(Cl)[nH+]c(C(C)(C)C)c1 | N | 956 |
| C[OH+]c1cc(Cl)nc(C(C)(C)C)c1 | O | 745 |

**O=CC1CCN(O)C(=O)C1**

| ion formed | atom | proton affinity (kJ/mol) |
| --- | --- | --- |
| O=CC1CCN(O)C(=[OH+])C1 | O | 893 |
| O=C1CC(C=[OH+])CCN1O | O | 774 |

**COCC(=O)C=CCC(C)C**

| ion formed | atom | proton affinity (kJ/mol) |
| --- | --- | --- |
| COCC(=[OH+])C=CCC(C)C | O | 898 |

**C(#Cc1cccc2cccnc12)c1ccccn1**

| ion formed | atom | proton affinity (kJ/mol) |
| --- | --- | --- |
| C(#Cc1cccc2ccc[nH+]c12)c1ccccn1 | N | 996 |
| C(#Cc1cccc2cccnc12)c1cccc[nH+]1 | N | 989 |

**CS(=O)(=O)c1ccc(-c2ccccc2)nn1**

| ion formed | atom | proton affinity (kJ/mol) |
| --- | --- | --- |
| CS(=O)(=O)c1ccc(-c2ccccc2)[nH+]n1 | N | 914 |
| CS(=O)(=O)c1ccc(-c2ccccc2)n[nH+]1 | N | 910 |
| CS(=O)(=[OH+])c1ccc(-c2ccccc2)nn1 | O | 836 |